Calculated conformers (gas phase, atoms numbered as in the SMILES, hydrogens last, machine-learned potential, ±0.1 kcal/mol):

C=C(C)c1ccnc(C(C)C)n1:

conformer	shape	relative energy (kcal/mol)
1	C1-C2-C4-C5 180°; N7-C8-C9-C10 61°	0.00
2	C1-C2-C4-C5 -180°; N7-C8-C9-C10 -119°	0.01
3	C1-C2-C4-C5 23°; N7-C8-C9-C10 -115°	0.16
4	C1-C2-C4-C5 -24°; N7-C8-C9-C10 60°	0.30

C=C(C)c1ccnc(CF)n1:

conformer	shape	relative energy (kcal/mol)
1	C1-C2-C4-C5 178°; N7-C8-C9-F10 -88°	0.00
2	C1-C2-C4-C5 -18°; N7-C8-C9-F10 -99°	0.20

C=C(C)c1ccnc(NC(C)=O)n1:

conformer	shape	relative energy (kcal/mol)
1	C1-C2-C4-C5 -180°; N7-C8-N9-C10 179°; C8-N9-C10-C11 0°	0.00
2	C1-C2-C4-C5 24°; N7-C8-N9-C10 -177°; C8-N9-C10-C11 -1°	0.32
3	C1-C2-C4-C5 180°; N7-C8-N9-C10 0°; C8-N9-C10-C11 0°	0.34
4	C1-C2-C4-C5 -20°; N7-C8-N9-C10 0°; C8-N9-C10-C11 0°	0.45
5	C1-C2-C4-C5 179°; N7-C8-N9-C10 -175°; C8-N9-C10-C11 -176°	3.13

C=C(C)c1ccnc(OC(F)(F)F)n1:

conformer	shape	relative energy (kcal/mol)
1	C1-C2-C4-C5 -178°; N7-C8-O9-C10 -180°; C8-O9-C10-F11 -61°	0.00
2	C1-C2-C4-C5 -179°; N7-C8-O9-C10 -1°; C8-O9-C10-F11 -61°	0.34
3	C1-C2-C4-C5 -11°; N7-C8-O9-C10 -180°; C8-O9-C10-F11 -62°	0.40
4	C1-C2-C4-C5 21°; N7-C8-O9-C10 1°; C8-O9-C10-F11 -63°	0.60

C=C(C)c1ccnc(P(C)C)n1:

conformer	shape	relative energy (kcal/mol)
1	C1-C2-C4-C5 -178°; N7-C8-P9-C10 -145°	0.00
2	C1-C2-C4-C5 -19°; N7-C8-P9-C10 -147°	0.17
3	C1-C2-C4-C5 180°; N7-C8-P9-C10 45°	2.28
4	C1-C2-C4-C5 -22°; N7-C8-P9-C10 -138°	2.61
5	C1-C2-C4-C5 25°; N7-C8-P9-C10 47°	2.62

C=C(C)c1ccnc([SiH3])n1:

conformer	shape	relative energy (kcal/mol)
1	C1-C2-C4-C5 180°	0.00
2	C1-C2-C4-C5 -22°	0.26